# Computed conformers of Brc1cccc(/C=C\c2ccncc2)c1 (gas phase, atoms numbered as in the SMILES, hydrogens last, ±0.4 kJ/mol)

conformer: shape | relative energy (kJ/mol)
1: C5-C6-C7-C8 -140°; C7-C8-C9-C10 40° | 0.00
2: C5-C6-C7-C8 -42°; C7-C8-C9-C10 142° | 0.12